Conformers of CC(C)[C@H]1C[C@H]2CCCCCC[C@@H]2CCS1 (computed, gas phase, atoms numbered as in the SMILES, hydrogens last, from a machine-learned potential, ±0.004 eV):

conformer: shape, energy above the lowest (eV)
- 1: C1-C2-C4-C5 168°, 0.000
- 2: C1-C2-C4-C5 -61°, 0.025
- 3: C1-C2-C4-C5 50°, 0.035
- 4: C1-C2-C4-C5 168°, 0.040
- 5: C1-C2-C4-C5 72°, 0.078